Conformers (computed, isolated molecules, atoms numbered as in the SMILES, hydrogens last, ±0.004 eV)

CN(c1cncc(N)n1)c1nnncc1/N=N/CC1(F)CC1:

| conformer | shape | energy above the lowest (eV) |
| --- | --- | --- |
| 1 | C1-N2-C3-C4 -20°; C6-C7-N8-H28 -163°; C1-N2-C10-N11 -28°; C14-C15-N16-N17 158°; N16-N17-C18-C19 -122° | 0.000 |
| 2 | C1-N2-C3-C4 132°; C6-C7-N8-H28 -27°; C1-N2-C10-N11 -15°; C14-C15-N16-N17 -32°; N16-N17-C18-C19 144° | 0.024 |
| 3 | C1-N2-C3-C4 54°; C6-C7-N8-H28 164°; C1-N2-C10-N11 11°; C14-C15-N16-N17 36°; N16-N17-C18-C19 -133° | 0.042 |
| 4 | C1-N2-C3-C4 53°; C6-C7-N8-H28 -26°; C1-N2-C10-N11 8°; C14-C15-N16-N17 39°; N16-N17-C18-C19 131° | 0.047 |
| 5 | C1-N2-C3-C4 72°; C6-C7-N8-H28 165°; C1-N2-C10-N11 3°; C14-C15-N16-N17 -32°; N16-N17-C18-C19 105° | 0.116 |

CN(c1cncc(NN)c1)P(C)C:

| conformer | shape | energy above the lowest (eV) |
| --- | --- | --- |
| 1 | C1-N2-C3-C4 -6°; C6-C7-N8-N9 -157°; C7-N8-N9-H20 33°; C1-N2-P11-C12 45° | 0.000 |
| 2 | C1-N2-C3-C4 -8°; C6-C7-N8-N9 -25°; C7-N8-N9-H20 -34°; C1-N2-P11-C12 -58° | 0.026 |
| 3 | C1-N2-C3-C4 167°; C6-C7-N8-N9 24°; C7-N8-N9-H20 33°; C1-N2-P11-C12 42° | 0.041 |
| 4 | C1-N2-C3-C4 -167°; C6-C7-N8-N9 -155°; C7-N8-N9-H20 34°; C1-N2-P11-C12 59° | 0.049 |
| 5 | C1-N2-C3-C4 17°; C6-C7-N8-N9 -156°; C7-N8-N9-H20 34°; C1-N2-P11-C12 -124° | 0.125 |

CN(c1cncc(S/C=N/O)c1)c1ccno1:

| conformer | shape | energy above the lowest (eV) |
| --- | --- | --- |
| 1 | C1-N2-C3-C4 20°; C6-C7-S8-C9 115°; C7-S8-C9-N10 2°; C9-N10-O11-H24 175°; C1-N2-C13-C14 -155° | 0.000 |
| 2 | C1-N2-C3-C4 156°; C6-C7-S8-C9 111°; C7-S8-C9-N10 0°; C9-N10-O11-H24 179°; C1-N2-C13-C14 151° | 0.045 |
| 3 | C1-N2-C3-C4 -23°; C6-C7-S8-C9 86°; C7-S8-C9-N10 1°; C9-N10-O11-H24 180°; C1-N2-C13-C14 155° | 0.051 |

CN(c1cncc(S/C=N\O)c1)c1ccno1:

| conformer | shape | energy above the lowest (eV) |
| --- | --- | --- |
| 1 | C1-N2-C3-C4 26°; C6-C7-S8-C9 133°; C7-S8-C9-N10 176°; C9-N10-O11-H24 -180°; C1-N2-C13-C14 7° | 0.000 |
| 2 | C1-N2-C3-C4 19°; C6-C7-S8-C9 -56°; C7-S8-C9-N10 176°; C9-N10-O11-H24 -180°; C1-N2-C13-C14 -150° | 0.004 |
| 3 | C1-N2-C3-C4 -157°; C6-C7-S8-C9 -59°; C7-S8-C9-N10 177°; C9-N10-O11-H24 -179°; C1-N2-C13-C14 -151° | 0.008 |
| 4 | C1-N2-C3-C4 157°; C6-C7-S8-C9 119°; C7-S8-C9-N10 176°; C9-N10-O11-H24 -180°; C1-N2-C13-C14 150° | 0.009 |
| 5 | C1-N2-C3-C4 158°; C6-C7-S8-C9 -72°; C7-S8-C9-N10 179°; C9-N10-O11-H24 -179°; C1-N2-C13-C14 148° | 0.014 |